Enthalpies of isomers, calculated (gas phase, 298.15 K)

C6H14BNO3Si (±0.9 kJ/mol)

| isomer | relative enthalpy (kJ/mol) |
| --- | --- |
| C[Si](C)(C)CC(=O)/N=C/B(O)O | 0.0 |
| C[Si](C)(C)CC(=O)/N=C\B(O)O | 0.5 |

C12H17NO3 (±1.1 kJ/mol)

| isomer | relative enthalpy (kJ/mol) |
| --- | --- |
| NC(=O)[C@@H]1CCCC[C@@H]1OCc1ccoc1 | 0.6 |
| NC(=O)[C@@H]1CCCC[C@H]1OCc1ccoc1 | 0.0 |

C12H22N4O4S (±4 kJ/mol)

| isomer | relative enthalpy (kJ/mol) |
| --- | --- |
| CO[C@@H]1[C@@H](CCO)[C@@H](S(=O)(=O)c2cn[nH]n2)CCC[C@@H]1N | 34.5 |
| CO[C@@H]1CCC[C@@](CS(C)(=O)=O)(OCc2nn[nH]c2N)C1 | 0.0 |

C9H8FNOS (±1 kJ/mol)

| isomer | relative enthalpy (kJ/mol) |
| --- | --- |
| O=C1N[C@@H](c2ccc(F)cc2)[C@H]1S | 1.3 |
| O=C1N[C@@H](c2ccc(F)cc2)[C@@H]1S | 0.0 |

C19H16N4 (±4 kJ/mol)

| isomer | relative enthalpy (kJ/mol) |
| --- | --- |
| C=Cc1cc(C)cc(/C=C/c2cnnc3nnccc23)c1C=C | 412.0 |
| CN(c1ccncn1)c1cccc2ccc3ccc(N)cc3c12 | 0.0 |

C8H11FO2 (±0.9 kJ/mol)

| isomer | relative enthalpy (kJ/mol) |
| --- | --- |
| C=CC/C(O)=C\C(=O)CCF | 37.2 |
| C=CC/C(O)=C/C(=O)CCF | 0.0 |

C15H18N2O3 (±1.3 kJ/mol)

| isomer | relative enthalpy (kJ/mol) |
| --- | --- |
| C=C[C@@]1(C(N)=O)c2cc(C(C)=O)ccc2N[C@H]1OCC | 0.0 |
| C=C[C@@]1(C(N)=O)c2cc(C(C)=O)ccc2N[C@@H]1OCC | 1.9 |

C8H11F3O3 (±1 kJ/mol)

| isomer | relative enthalpy (kJ/mol) |
| --- | --- |
| C=C[C@@H](O/C=C/CCO)OC(F)(F)F | 2.7 |
| C=C[C@@H](O/C=C\CCO)OC(F)(F)F | 0.0 |